**Bonds broken and formed (calculated, gas phase, 298.15 K, bond dissociation enthalpies in kJ/mol, from a machine-learned potential, ±2 kJ/mol)**

C#Cc1ccc(C(=O)OC)cn1 + OO → COC(=O)c1ccc(O)nc1 + C#CO: ΔH -231 kJ/mol
  broken: C-C in C#Cc1ccc(C(=O)OC)cn1 557, O-O in OO 210
  formed: C-O in COC(=O)c1ccc(O)nc1 486, C-O in C#CO 512

OCC=Cc1cccs1 + CCl → Cc1cccs1 + OCC=CCl: ΔH 14 kJ/mol
  broken: C-C in OCC=Cc1cccs1 514, C-Cl in CCl 350
  formed: C-C in Cc1cccs1 453, C-Cl in OCC=CCl 397

O=[N+]([O-])CCC(Cl)c1cccs1 + ClCl → O=[N+]([O-])CCl + ClCC(Cl)c1cccs1: ΔH -52 kJ/mol
  broken: C-C in O=[N+]([O-])CCC(Cl)c1cccs1 380, Cl-Cl in ClCl 242
  formed: C-Cl in O=[N+]([O-])CCl 323, C-Cl in ClCC(Cl)c1cccs1 351